Reaction thermochemistry (computed, isolated molecules, 298.15 K, from a machine-learned potential, ±3 kJ/mol)

reaction: type; reaction enthalpy (kJ/mol); ΔG (kJ/mol)
CC(C)(C)c1cccnc1C=O + C → C=O + Cc1ncccc1C(C)(C)C: exchange of groups with methane; 42; 35
CC(C)(C)c1cccnc1C=O + ClCl → CC(C)(C)c1ccc(Cl)nc1C=O + Cl: chlorination of the aromatic ring; -127; -125
CC(C)(C)c1cccnc1C=O + NO → CC(C)(C)c1cccnc1C=NO + O: oxime formation; -55; -46
CC(C)(C)c1cccnc1C=O + O[N+](=O)[O-] → CC(C)(C)c1cc([N+](=O)[O-])cnc1C=O + O: nitration of the aromatic ring with nitric acid; -115; -109